# Isomers, calculated (gas phase, 298.15 K)

## C12H16N4O2 (±1.2 kJ/mol)

isomer: enthalpy above the lowest of these (kJ/mol)
- N#C[C@]1(/N=C/c2ccno2)CNCC[C@@H]1CCO: 0.0
- N#C[C@]1(/N=C/c2ccno2)CNCC[C@H]1CCO: 1.6
- N#C[C@]1(/N=C\c2ccno2)CNCC[C@@H]1CCO: 26.5
- N#C[C@]1(/N=C\c2ccno2)CNCC[C@H]1CCO: 31.6

## C9H12N6S (±3 kJ/mol)

- c1nnc(C[C@H]2CCSc3nn[nH]c3C2)[nH]1: 0.0
- Cc1ccc(N)cc1N[C@H](S)c1nnn[nH]1: 1.4
- CC(C)n1nnc(CSc2ccncn2)n1: 4.1

## C14H29N4O3P (±1.3 kJ/mol)

- CP(C)C1(CN2C[C@H](NN)[C@]2(CCO)/C(O)=N/O)CCCC1: 0.0
- CP(C)C1(CN2C[C@H](NN)[C@@]2(CCO)/C(O)=N/O)CCCC1: 4.8
- CP(C)C1(CN2C[C@H](NN)[C@]2(CCO)/C(O)=N\O)CCCC1: 41.2
- CP(C)C1(CN2C[C@H](NN)[C@@]2(CCO)/C(O)=N\O)CCCC1: 46.3

## C5H8N4O2 (±0.9 kJ/mol)

- CCOc1[nH]nnc1/C=N/O: 0.0
- CCOc1[nH]nnc1/C=N\O: 5.2

## C5H7NO2 (±0.8 kJ/mol)

- N#CC[C@H](O)[C@@H]1CO1: 0.0
- N#CC[C@H](O)[C@H]1CO1: 0.0

## C16H23N3O (±1.3 kJ/mol)

- CC(=O)N[C@H]1C[C@@H]1NCc1cccc2c1CCNCC2: 0.0
- CC(=O)N[C@H]1C[C@H]1NCc1cccc2c1CCNCC2: 5.0

## C15H21N3O3 (±1.3 kJ/mol)

- C[C@H]1C[C@@H](COc2ccccn2)C[C@](/C=N/O)(C(N)=O)C1: 0.0
- C[C@H]1C[C@H](COc2ccccn2)C[C@](/C=N/O)(C(N)=O)C1: 8.5
- C[C@H]1C[C@H](COc2ccccn2)C[C@](/C=N\O)(C(N)=O)C1: 16.2
- C[C@H]1C[C@H](COc2ccccn2)C[C@@](/C=N\O)(C(N)=O)C1: 22.3

## C17H23NO4 (±1.3 kJ/mol)

- COc1c(O)cc(CCO)cc1NC(=O)[C@H]1C[C@@H]2CC[C@@H]2C1: 0.0
- COc1c(O)cc(CCO)cc1NC(=O)[C@@H]1C[C@@H]2CC[C@@H]2C1: 11.9
- COc1c(O)cc(CCO)cc1NC(=O)C1C[C@H]2CC[C@@H]2C1: 81.3